# Reaction thermochemistry, calculated (isolated molecules, 298.15 K, from a machine-learned potential, ±0.03 eV)

reaction,type,reaction enthalpy (eV),ΔG (eV)
N#CCc1ccc(CO)s1 + chlorine (ClCl) = N#CC(Cl)c1ccc(CO)s1 + hydrogen chloride (Cl),chlorination of a saturated carbon,-0.984,-0.957
N#CCc1ccc(CO)s1 + water (O) = NC(=O)Cc1ccc(CO)s1,addition of water to the C≡N bond,-0.872,-0.385
N#CCc1ccc(CO)s1 + methane (C) = methanol (CO) + Cc1ccc(CC#N)s1,exchange of groups with methane,0.188,0.097
N#CCc1ccc(CO)s1 + chlorine (ClCl) = N#CCc1sc(CO)cc1Cl + hydrogen chloride (Cl),chlorination of the aromatic ring,-1.216,-1.188